# Conformers (calculated, gas phase, atoms numbered as in the SMILES, hydrogens last, ±0.1 kcal/mol)

## CCO[C@@]1(C(N)=O)[C@@H]([P@](C)[C@H](NC)S(N)(=O)=O)CC[C@@H]1[Si](C)(C)C

conformer: shape | relative energy (kcal/mol)
- 1: C1-C2-O3-C4 172°; C2-O3-C4-C5 174°; O3-C4-C5-N6 -28°; C4-C5-N6-H30 177°; C4-C8-P9-C10 -49°; hydrogen bond N15-H···O7 2.15 Å | 0.00
- 2: C1-C2-O3-C4 -172°; C2-O3-C4-C5 66°; O3-C4-C5-N6 40°; C4-C5-N6-H30 172°; C4-C8-P9-C10 42°; hydrogen bond N6-H···O16 1.95 Å; hydrogen bond N12-H···O3 2.01 Å | 1.99
- 3: C1-C2-O3-C4 -173°; C2-O3-C4-C5 66°; O3-C4-C5-N6 41°; C4-C5-N6-H30 172°; C4-C8-P9-C10 27°; hydrogen bond N6-H···O17 2.04 Å; hydrogen bond N12-H···O3 1.98 Å | 2.02
- 4: C1-C2-O3-C4 -174°; C2-O3-C4-C5 73°; O3-C4-C5-N6 25°; C4-C5-N6-H30 168°; C4-C8-P9-C10 -88° | 3.68
- 5: C1-C2-O3-C4 -166°; C2-O3-C4-C5 -60°; O3-C4-C5-N6 -34°; C4-C5-N6-H30 7°; C4-C8-P9-C10 -178° | 4.30

## O=N[C@@H](C[N+](=O)[O-])c1ccccc1

- 1: O1-N2-C3-C4 -7°; N2-C3-C4-N5 -65°; C3-C4-N5-O6 160°; N2-C3-C8-C9 120° | 0.00
- 2: O1-N2-C3-C4 -6°; N2-C3-C4-N5 -175°; C3-C4-N5-O6 57°; N2-C3-C8-C9 125° | 0.39
- 3: O1-N2-C3-C4 142°; N2-C3-C4-N5 -67°; C3-C4-N5-O6 -9°; N2-C3-C8-C9 118° | 0.90
- 4: O1-N2-C3-C4 123°; N2-C3-C4-N5 178°; C3-C4-N5-O6 -128°; N2-C3-C8-C9 127° | 1.31
- 5: O1-N2-C3-C4 29°; N2-C3-C4-N5 78°; C3-C4-N5-O6 133°; N2-C3-C8-C9 147° | 2.28